**Computed enthalpies of isomers (isolated molecules, 298.15 K)**

C12H25NO4S (±0.3 kcal/mol):

isomer,ΔH relative to the lowest isomer listed (kcal/mol)
CCO[C@@H]1CCC[C@@H](S(N)(=O)=O)C[C@@H](CCO)C1,0.1
CCO[C@@H]1CCC[C@H](S(N)(=O)=O)C[C@H](CCO)C1,2.4
CCO[C@@H]1CCC[C@@H](S(N)(=O)=O)C[C@H](CCO)C1,2.4
CCO[C@@H]1CCC[C@H](S(N)(=O)=O)C[C@@H](CCO)C1,0.0

C9H6O2S (±0.5 kcal/mol):

isomer,ΔH relative to the lowest isomer listed (kcal/mol)
O=Cc1ccc2cc(S)oc2c1,0.0
C#CCC(=O)C(=O)c1cccs1,42.7
O=Cc1cc2ccc(S)cc2o1,1.6

C7H13BO3 (±0.2 kcal/mol):

isomer,ΔH relative to the lowest isomer listed (kcal/mol)
CO[C@@H]1C=CCC[C@H]1B(O)O,4.6
CO[C@@H]1C=CCC[C@@H]1B(O)O,0.0

C17H18N2O3S (±0.3 kcal/mol):

isomer,ΔH relative to the lowest isomer listed (kcal/mol)
NC(=O)[C@@H](O[C@@H]1O[C@@H]2CCC[C@@H]2c2ncsc21)c1ccccc1,1.7
NC(=O)[C@@H](O[C@@H]1O[C@H]2CCC[C@H]2c2ncsc21)c1ccccc1,0.7
NC(=O)[C@@H](O[C@@H]1O[C@@H]2CCC[C@H]2c2ncsc21)c1ccccc1,7.0
NC(=O)[C@@H](O[C@H]1O[C@@H]2CCC[C@@H]2c2ncsc21)c1ccccc1,0.0

C17H23N3S2 (±0.3 kcal/mol):

isomer,ΔH relative to the lowest isomer listed (kcal/mol)
CN[C@@H](N[C@H]1CSc2ccsc2C1)c1ccccc1N(C)C,0.7
CN[C@@H](N[C@@H]1CSc2ccsc2C1)c1ccccc1N(C)C,0.0

C19H24O3S2 (±0.3 kcal/mol):

isomer,ΔH relative to the lowest isomer listed (kcal/mol)
COC(=O)[C@@H]1CC[C@]23CS[C@@H](OCc4ccccc4)C[C@@H]2SC[C@H]13,0.0
COC(=O)[C@@H]1CC[C@@]23CS[C@@H](OCc4ccccc4)C[C@H]2SC[C@H]13,26.8

C8H12N2O (±0.2 kcal/mol):

isomer,ΔH relative to the lowest isomer listed (kcal/mol)
C=C[C@@H](CN)O/C=C/CC#N,0.5
C=C[C@@H](CN)O/C=C\CC#N,0.0

C12H10N2O2 (±0.7 kcal/mol):

isomer,ΔH relative to the lowest isomer listed (kcal/mol)
COC(=O)c1ccnc(-c2ccccc2)n1,7.1
O=C(O)c1nccc(Cc2ccccc2)n1,0.0